# Reaction energies, calculated (isolated molecules, 298.15 K, from a machine-learned potential, ±3 kJ/mol)

reaction                                                                      heat of reaction (kJ/mol)
Oc1cncc(O)c1 + chlorine (ClCl) ⇌ Oc1cncc(O)c1Cl + hydrogen chloride (Cl)      -124.0
CC(=O)OCC(C)C=O + hydroxylamine (NO) ⇌ CC(=O)OCC(C)C=NO + water (O)           -55.4
NC(S)c1ccccc1 + chlorine (ClCl) ⇌ NC(S)c1ccc(Cl)cc1 + hydrogen chloride (Cl)  -123.2